Computed positions (Å) and forces (eV/Å, ±0.009), distorted molecules. Atoms in the order of the SMILES, hydrogens last

**Fc1ccc([C@@H]2C=CC2)cc1**

Energy above the relaxed shape: 0.290 eV

Positions:
F1 -1.721 3.527 -1.657
C2 -1.211 2.356 -1.239
C3 -1.042 2.148 0.119
C4 -0.507 0.919 0.629
C5 -0.163 -0.059 -0.371
C6 0.436 -1.353 0.097
C7 -0.107 -1.975 1.371
C8 1.061 -1.916 2.024
C9 1.800 -1.261 0.879
C10 -0.353 0.190 -1.729
C11 -0.878 1.398 -2.176
H12 -1.320 2.923 0.818
H13 -0.386 0.753 1.603
H14 0.491 -2.055 -0.737
H15 -1.093 -2.335 1.627
H16 1.378 -2.234 3.007
H17 2.620 -1.831 0.443
H18 2.124 -0.236 1.056
H19 -0.088 -0.572 -2.451
H20 -1.028 1.599 -3.226

Forces:
F1 0.004 -0.001 0.043
C2 0.103 -0.252 0.136
C3 0.518 -1.062 1.313
C4 -0.925 1.313 -6.794
C5 -0.096 0.434 1.574
C6 0.032 -0.095 -0.163
C7 0.013 -0.004 -0.001
C8 -0.011 -0.004 0.001
C9 0.000 -0.006 -0.008
C10 -0.053 0.161 0.264
C11 0.000 0.029 -0.035
H12 -0.063 0.131 -0.082
H13 0.452 -0.616 3.673
H14 0.015 -0.025 0.015
H15 -0.010 -0.002 0.002
H16 0.001 0.003 0.003
H17 0.006 -0.002 0.003
H18 0.009 -0.001 -0.004
H19 0.009 -0.003 0.056
H20 -0.005 0.000 0.004

**C=C[C@@H](C#N)CC(=O)O**

Energy above the relaxed shape: 2.533 eV

Positions:
C1 -2.277 -0.056 -1.045
C2 -1.090 -0.519 -0.665
C3 0.208 0.245 -0.755
C4 0.033 1.532 -1.431
N5 -0.116 2.557 -1.944
C6 0.825 0.484 0.629
C7 1.297 -0.801 1.254
O8 1.449 -2.168 0.512
O9 1.604 -0.630 2.552
H10 -2.395 0.929 -1.475
H11 -3.162 -0.666 -0.938
H12 -0.990 -1.513 -0.249
H13 0.919 -0.344 -1.340
H14 1.691 1.143 0.554
H15 0.113 0.970 1.295
H16 1.926 -1.481 2.873

Forces:
C1 0.004 0.001 0.014
C2 -0.043 -0.020 0.023
C3 -0.032 -0.006 -0.120
C4 -0.006 0.019 0.015
N5 0.005 0.014 0.000
C6 0.089 -0.726 -0.340
C7 0.915 -6.275 -2.592
O8 -0.855 8.114 4.577
O9 -0.258 -0.805 -1.758
H10 -0.008 0.020 -0.015
H11 0.020 0.006 -0.006
H12 0.045 -0.006 0.000
H13 0.000 -0.016 0.042
H14 0.076 -0.044 0.011
H15 -0.015 -0.092 0.085
H16 0.062 -0.184 0.064

**O=CCC(=O)C(=O)C[N+](=O)[O-]**

Energy above the relaxed shape: 0.290 eV

Positions:
O1 -1.461 -0.040 1.896
C2 -2.029 -0.896 1.281
C3 -1.895 -1.072 -0.231
C4 -0.922 0.056 -0.748
O5 -1.254 0.948 -1.432
C6 0.553 -0.088 -0.261
O7 0.989 -1.149 0.041
C8 1.340 1.162 -0.368
N9 2.740 0.891 -0.075
O10 3.451 0.561 -1.003
O11 3.099 0.981 1.108
H12 -2.606 -1.676 1.754
H13 -2.832 -0.985 -0.699
H14 -1.434 -2.032 -0.432
H15 0.974 1.872 0.434
H16 1.282 1.632 -1.307

Forces:
O1 0.111 0.548 0.313
C2 0.500 -0.583 -1.223
C3 2.216 1.434 0.636
C4 -0.107 -2.900 2.277
O5 -0.582 2.064 -1.597
C6 -1.341 0.368 -1.138
O7 0.466 -1.155 0.541
C8 -0.288 1.360 2.269
N9 0.991 -0.089 1.422
O10 0.100 -0.056 -0.260
O11 -0.362 -0.057 -1.039
H12 -0.547 -0.314 0.562
H13 -1.156 0.070 -0.693
H14 -0.073 -0.314 0.027
H15 0.322 -0.739 -0.923
H16 -0.251 0.364 -1.178

**C#C[C@@H]1C(=O)NC(=O)[C@H]1C#N**

Energy above the relaxed shape: 3.354 eV

Positions:
C1 1.965 -0.377 -2.276
C2 1.369 -0.027 -1.291
C3 0.612 0.369 -0.116
C4 0.938 -0.492 1.113
O5 2.024 -0.788 1.520
N6 -0.268 -0.836 1.700
C7 -1.399 -0.417 1.029
O8 -2.533 -0.570 1.383
C9 -0.918 0.232 -0.277
C10 -1.597 1.495 -0.541
N11 -2.241 2.825 -0.808
H12 2.504 -0.680 -3.139
H13 0.864 1.395 0.159
H14 -0.317 -1.353 2.564
H15 -1.151 -0.468 -1.080

Forces:
C1 -0.009 0.006 0.022
C2 -0.013 -0.006 -0.014
C3 0.130 0.010 -0.002
C4 -0.006 -0.004 0.016
O5 -0.009 -0.003 -0.009
N6 0.006 0.011 0.004
C7 -0.064 -0.071 0.110
O8 0.025 -0.002 -0.013
C9 0.013 0.063 0.005
C10 -5.568 11.391 -2.318
N11 5.535 -11.371 2.292
H12 0.008 0.000 -0.012
H13 -0.012 0.006 -0.001
H14 -0.005 0.012 -0.009
H15 -0.032 -0.041 -0.072

**COCc1cccnc1Cl**

Energy above the relaxed shape: 1.407 eV

Positions:
C1 -0.675 -2.813 1.385
O2 -0.834 -1.510 0.651
C3 0.437 -1.021 0.435
C4 0.335 0.308 -0.137
C5 -0.936 0.947 -0.372
C6 -0.991 2.284 -0.954
C7 0.246 2.850 -1.255
N8 1.428 2.411 -1.113
C9 1.447 1.061 -0.602
Cl10 2.980 0.447 -0.446
H11 -1.781 -3.144 1.563
H12 -0.207 -3.533 0.550
H13 -0.072 -2.756 2.265
H14 1.108 -0.929 1.268
H15 0.986 -1.721 -0.287
H16 -1.810 0.450 -0.133
H17 -1.907 2.790 -1.079
H18 0.196 3.858 -1.677

Forces:
C1 -2.450 -0.661 -4.056
O2 0.208 -2.026 2.452
C3 1.239 -1.211 -1.888
C4 -0.705 3.627 -2.411
C5 2.266 2.683 -1.182
C6 1.518 -4.070 1.755
C7 -2.993 3.213 -1.058
N8 1.906 -5.123 1.526
C9 -1.740 2.526 -0.084
Cl10 1.589 -0.806 0.182
H11 2.274 0.486 -0.016
H12 -0.830 1.240 2.150
H13 0.262 0.260 0.471
H14 0.031 -0.368 1.131
H15 -0.452 0.787 0.659
H16 -1.485 -0.903 0.537
H17 -0.710 0.437 -0.258
H18 0.074 -0.092 0.091

**c1coc(COC[C@@H]2CO2)c1**

Energy above the relaxed shape: 1.348 eV

Positions:
C1 0.182 2.561 1.477
C2 0.478 3.241 0.391
O3 0.867 2.359 -0.607
C4 0.950 1.127 -0.026
C5 1.453 0.002 -0.798
O6 0.512 -0.362 -1.784
C7 -0.694 -0.907 -1.316
C8 -0.570 -2.229 -0.553
C9 -1.491 -2.551 0.536
O10 -0.255 -2.149 0.811
C11 0.455 1.256 1.259
H12 -0.172 3.052 2.402
H13 0.373 4.258 0.044
H14 2.342 0.277 -1.412
H15 1.657 -0.812 -0.098
H16 -1.384 -0.998 -2.121
H17 -1.198 -0.237 -0.537
H18 0.023 -3.022 -1.050
H19 -2.237 -1.983 0.741
H20 -1.736 -3.722 0.657
H21 0.415 0.475 2.105

Forces:
C1 -1.311 2.997 3.272
C2 0.100 0.646 -3.326
O3 0.637 0.382 0.408
C4 -0.859 1.228 1.690
C5 0.395 -0.021 -0.688
O6 -0.601 -0.809 -0.884
C7 -0.355 0.370 2.906
C8 0.767 0.048 -1.926
C9 1.215 -7.756 -2.362
O10 3.028 1.318 1.903
C11 1.234 -4.743 1.072
H12 0.255 -0.617 -0.683
H13 0.032 -0.152 0.277
H14 -0.451 -0.230 0.791
H15 0.189 -0.032 -0.205
H16 -0.208 -0.141 -0.879
H17 0.637 -0.352 -1.011
H18 -0.728 0.345 0.201
H19 -4.643 3.809 1.398
H20 0.603 2.622 -0.018
H21 0.062 1.088 -1.935

**C/N=C(\CCC(=O)O)c1ccc(F)cc1**

Energy above the relaxed shape: 2.201 eV

Positions:
C1 -2.748 1.566 0.485
N2 -2.109 0.212 0.660
C3 -0.801 0.183 0.476
C4 0.080 1.423 0.299
C5 0.445 1.529 -1.251
C6 1.312 2.589 -1.510
O7 1.876 3.327 -0.693
O8 1.626 2.774 -2.831
C9 -0.215 -1.039 0.582
C10 -0.936 -2.245 0.759
C11 -0.406 -3.605 0.805
C12 1.011 -3.639 0.827
F13 1.512 -4.911 0.853
C14 1.812 -2.623 0.728
C15 1.202 -1.354 0.583
H16 -3.893 1.374 0.409
H17 -2.425 2.212 -0.454
H18 -2.593 2.145 1.456
H19 -0.432 2.377 0.684
H20 1.026 1.346 0.929
H21 -0.464 1.652 -1.871
H22 0.973 0.559 -1.621
H23 2.214 3.505 -2.958
H24 -2.025 -2.168 0.718
H25 -1.078 -4.389 0.913
H26 2.874 -2.681 0.659
H27 1.929 -0.417 0.473

Forces:
C1 -1.262 0.121 0.062
N2 1.220 1.891 -1.245
C3 -3.073 4.225 0.790
C4 0.248 0.627 -0.269
C5 -1.865 -3.619 1.235
C6 4.719 5.001 -0.304
O7 -1.336 -1.367 -0.752
O8 -1.493 -1.562 -0.011
C9 4.551 -6.992 0.847
C10 -1.120 -2.171 -0.683
C11 1.493 5.660 0.238
C12 -3.733 -5.437 -0.003
F13 0.313 0.506 0.150
C14 0.984 4.510 -0.672
C15 0.867 3.710 -0.238
H16 2.044 0.412 0.019
H17 -0.438 -1.425 1.947
H18 -0.137 -0.448 -1.366
H19 0.682 -1.503 -0.869
H20 -1.171 -0.026 -1.003
H21 0.365 -0.257 0.341
H22 -1.025 1.504 0.660
H23 0.494 0.645 0.495
H24 0.320 -0.012 0.205
H25 -0.605 -1.457 0.082
H26 0.387 -0.268 0.127
H27 -1.426 -2.265 0.219

**C[Si](C)(C)[C@@H]1NC(=O)NC1=O**

Energy above the relaxed shape: 0.590 eV

Positions:
C1 -1.160 0.548 1.413
Si2 -0.121 0.942 -0.064
C3 -1.121 1.541 -1.552
C4 1.249 2.230 0.310
C5 0.764 -0.671 -0.587
N6 -0.126 -1.649 -1.097
C7 -0.304 -2.767 -0.230
O8 -1.044 -3.670 -0.321
N9 0.629 -2.511 0.760
C10 1.371 -1.374 0.631
O11 2.236 -0.949 1.350
H12 -1.753 1.430 1.682
H13 -1.859 -0.291 1.196
H14 -0.570 0.299 2.218
H15 -1.618 2.432 -1.276
H16 -0.523 1.673 -2.353
H17 -1.924 0.812 -1.725
H18 1.769 2.446 -0.557
H19 0.756 3.140 0.720
H20 1.919 1.814 1.094
H21 1.598 -0.466 -1.294
H22 -0.845 -1.516 -1.797
H23 0.832 -3.208 1.486

Forces:
C1 -1.927 0.293 -1.879
Si2 1.065 0.816 -0.414
C3 -1.614 -1.924 3.255
C4 -1.958 -1.007 2.570
C5 1.168 0.678 0.052
N6 -1.643 -2.512 -0.036
C7 1.965 3.891 -1.261
O8 -1.592 -1.961 -0.166
N9 0.781 -1.715 1.982
C10 -0.921 0.979 -0.959
O11 0.329 -0.254 0.298
H12 -0.014 -0.183 -0.008
H13 0.390 0.540 0.175
H14 1.344 -0.630 1.884
H15 -0.403 1.155 0.157
H16 1.753 0.433 -2.761
H17 0.238 0.081 -0.340
H18 1.173 0.571 -1.674
H19 0.449 -0.435 -0.333
H20 -0.306 0.337 -0.584
H21 -0.397 0.030 0.363
H22 0.353 0.227 0.250
H23 -0.234 0.594 -0.569